**Computed bond dissociation enthalpies (gas phase, 298.15 K, machine-learned potential, ±0.5 kcal/mol)**

**CC(=S)OCC(F)(F)F**

bond: radicals formed | bond dissociation enthalpy (kcal/mol)
C-F: CC(=S)OC[C](F)F + fluorine atom, [F] | 126.8
C-H: CC(=S)O[CH]C(F)(F)F + hydrogen atom, [H] | 100.2
C-C: [CH2]OC(C)=S + F[C](F)F | 96.0
C-O: C[C]=S + [O]CC(F)(F)F | 95.0
C-C: methyl radical, [CH3] + FC(F)(F)CO[C]=S | 92.4
C-H: [CH2]C(=S)OCC(F)(F)F + hydrogen atom, [H] | 91.4
C-O: CC([O])=S + [CH2]C(F)(F)F | 62.6

**C=CC1CCC1C1CC1**

C-H: [CH]=CC1CCC1C1CC1 + hydrogen atom, [H] | 111.2
C-H: C=CC1CCC1C1[CH]C1 + hydrogen atom, [H] | 108.8
C-H: C=[C]C1CCC1C1CC1 + hydrogen atom, [H] | 107.5
C-H: C=CC1CCC1[C]1CC1 + hydrogen atom, [H] | 105.9
C-C: vinyl radical, [CH]=C + [CH]1CCC1C1CC1 | 102.6
C-H: C=CC1[CH]CC1C1CC1 + hydrogen atom, [H] | 100.8
C-H: C=CC1C[CH]C1C1CC1 + hydrogen atom, [H] | 100.8
C-C: C=CC1[CH]CC1 + [CH]1CC1 | 100.6
C-H: C=CC1CC[C]1C1CC1 + hydrogen atom, [H] | 97.0
C-H: C=C[C]1CCC1C1CC1 + hydrogen atom, [H] | 85.0

**COc1ccnnc1**

C-H: COc1[c]cnnc1 + hydrogen atom, [H] | 111.5
C-H: COc1c[c]nnc1 + hydrogen atom, [H] | 108.3
C-H: COc1[c]nncc1 + hydrogen atom, [H] | 107.1
C-O: methoxy radical, C[O] + [c]1ccnnc1 | 102.0
C-H: [CH2]Oc1ccnnc1 + hydrogen atom, [H] | 98.9
C-O: methyl radical, [CH3] + [O]c1ccnnc1 | 72.2

**CCCC(N)CCO**

O-H: CCCC(N)CC[O] + hydrogen atom, [H] | 105.4
C-H: [CH2]CCC(N)CCO + hydrogen atom, [H] | 101.2
N-H: CCCC([NH])CCO + hydrogen atom, [H] | 99.6
C-H: CCCC(N)[CH]CO + hydrogen atom, [H] | 98.9
C-H: CC[CH]C(N)CCO + hydrogen atom, [H] | 97.3
C-H: C[CH]CC(N)CCO + hydrogen atom, [H] | 96.4
C-O: [CH2]CC(N)CCC + hydroxyl radical, [OH] | 95.4
C-H: CCCC(N)C[CH]O + hydrogen atom, [H] | 91.9
C-H: CCC[C](N)CCO + hydrogen atom, [H] | 91.0
C-C: [CH2]C(N)CCC + [CH2]O | 87.8
C-C: methyl radical, [CH3] + [CH2]CC(N)CCO | 87.2
C-C: ethyl radical, [CH2]C + [CH2]C(N)CCO | 87.0
C-N: CCC[CH]CCO + amino radical, [NH2] | 86.9
C-C: CCC[CH]N + [CH2]CO | 83.9
C-C: [CH2]CC + N[CH]CCO | 82.1

**C#CC(C)(N)O**

C-H: [C]#CC(C)(N)O + hydrogen atom, [H] | 133.3
C-C: [C]#C + C[C](N)O | 117.0
O-H: C#CC(C)(N)[O] + hydrogen atom, [H] | 106.2
C-H: C#CC([CH2])(N)O + hydrogen atom, [H] | 103.8
N-H: C#CC(C)([NH])O + hydrogen atom, [H] | 102.7
C-O: C#C[C](C)N + hydroxyl radical, [OH] | 81.4
C-C: C#C[C](N)O + methyl radical, [CH3] | 75.4
C-N: C#C[C](C)O + amino radical, [NH2] | 75.1

**OCC1COC(S)C1**

O-H: [O]CC1COC(S)C1 + hydrogen atom, [H] | 105.1
C-H: OCC1[CH]C(S)OC1 + hydrogen atom, [H] | 98.0
C-H: OC[C]1COC(S)C1 + hydrogen atom, [H] | 97.1
C-H: O[CH]C1COC(S)C1 + hydrogen atom, [H] | 95.7
C-H: OCC1[CH]OC(S)C1 + hydrogen atom, [H] | 95.2
C-O: hydroxyl radical, [OH] + [CH2]C1COC(S)C1 | 94.4
C-H: OCC1CO[C](S)C1 + hydrogen atom, [H] | 92.0
S-H: OCC1COC([S])C1 + hydrogen atom, [H] | 87.3
C-C: [CH2]O + SC1C[CH]CO1 | 85.0
C-S: OCC1C[CH]OC1 + sulfanyl radical, [SH] | 71.5

**C=CCN=CCBr**

C-H: [CH]=CCN=CCBr + hydrogen atom, [H] | 111.3
C-H: C=[C]CN=CCBr + hydrogen atom, [H] | 108.9
C-H: C=CCN=[C]CBr + hydrogen atom, [H] | 99.3
C-C: [CH]=NCC=C + [CH2]Br | 89.3
C-H: C=CCN=C[CH]Br + hydrogen atom, [H] | 88.8
C-C: vinyl radical, [CH]=C + [CH2]N=CCBr | 87.5
C-H: C=C[CH]N=CCBr + hydrogen atom, [H] | 75.5
C-N: allyl radical, [CH2]C=C + [N]=CCBr | 61.9
C-Br: [CH2]C=NCC=C + bromine atom, [Br] | 59.0

**NC1OC1c1ccco1**

C-H: NC1OC1c1[c]cco1 + hydrogen atom, [H] | 120.1
C-H: NC1OC1c1c[c]co1 + hydrogen atom, [H] | 120.0
C-H: NC1OC1c1cc[c]o1 + hydrogen atom, [H] | 119.9
C-C: NC1[CH]O1 + [c]1ccco1 | 114.8
C-H: N[C]1OC1c1ccco1 + hydrogen atom, [H] | 101.1
N-H: [NH]C1OC1c1ccco1 + hydrogen atom, [H] | 100.1
C-N: amino radical, [NH2] + [CH]1OC1c1ccco1 | 97.6
C-H: NC1O[C]1c1ccco1 + hydrogen atom, [H] | 94.6